Computed positions (Å), relaxed molecules. Atoms in the order of the SMILES, hydrogens last

atom x y z
O1 0.068 1.291 -2.346
C2 0.217 -0.059 -1.881
C3 1.398 -0.177 -0.968
C4 1.297 -0.468 0.332
C5 -0.008 -0.708 1.015
Si6 -0.349 0.743 2.180
C7 -1.149 -0.829 0.062
C8 -1.049 -0.539 -1.239
H9 -0.105 1.833 -1.571
H10 0.403 -0.621 -2.798
H11 2.368 0.021 -1.406
H12 2.191 -0.508 0.942
H13 0.052 -1.596 1.653
H14 -0.439 1.977 1.375
H15 -1.621 0.528 2.900
H16 0.747 0.870 3.162
H17 -2.103 -1.143 0.467
H18 -1.916 -0.614 -1.881

SMILES: O[C@H]1C=C[C@@H]([SiH3])C=C1

---

atom x y z
C1 1.355 0.353 1.218
N2 0.075 0.322 0.542
C3 0.054 -0.305 -0.695
C4 1.116 -0.726 -1.396
C5 1.015 -1.313 -2.780
C6 -0.363 -1.490 -3.234
N7 -1.460 -1.622 -3.572
C8 -1.068 0.051 1.408
C9 -1.446 1.286 2.203
O10 -1.737 2.369 1.346
H11 1.255 0.882 2.161
H12 1.735 -0.656 1.416
H13 2.084 0.885 0.608
H14 -0.941 -0.415 -1.110
H15 2.119 -0.641 -1.005
H16 1.505 -2.287 -2.818
H17 1.527 -0.681 -3.510
H18 -0.863 -0.790 2.083
H19 -1.909 -0.223 0.774
H20 -2.345 1.082 2.782
H21 -0.653 1.553 2.909
H22 -1.051 2.366 0.671

SMILES: CN(/C=C/CC#N)CCO